Relaxed molecules, computed positions (Å). Atoms in no particular order

atom	x (Å)	y (Å)	z (Å)
H1	-3.445	-0.799	2.701
O2	-0.347	-0.020	0.261
H3	0.581	1.535	1.276
H4	-0.358	1.838	-2.129
H5	-1.328	-3.152	0.652
H6	0.298	3.241	-1.288
C7	3.265	2.149	-0.436
C8	-2.302	-1.240	0.904
H9	-1.365	0.359	2.010
H10	-1.311	-2.143	-0.797
H11	-2.798	-2.965	-0.307
H12	3.939	1.504	0.132
H13	-2.884	-0.552	0.286
H14	3.806	2.499	-1.316
C15	2.130	-0.267	-1.952
H16	3.036	3.020	0.180
H17	-2.575	-2.334	2.750
C18	0.563	2.363	-1.879
H19	2.628	0.012	-2.883
H20	1.483	0.021	1.240
H21	1.225	-0.819	-2.203
H22	1.020	2.710	-2.806
C23	-1.073	-0.489	1.377
C24	0.833	0.674	0.638
Si25	1.710	1.237	-0.933
H26	-0.438	-1.152	1.981
H27	-4.038	-2.184	1.783
H28	2.794	-0.941	-1.408
C29	-3.140	-1.659	2.105
C30	-1.911	-2.445	0.058

SMILES: CC(C)COC[Si](C)(C)C

atom	x (Å)	y (Å)	z (Å)
O1	-0.429	-0.338	-2.744
H2	-0.308	-2.089	2.873
H3	2.213	0.138	-1.791
H4	1.226	1.618	-1.623
F5	1.130	-0.981	2.018
H6	-2.122	-0.151	-0.528
H7	1.719	0.690	-0.166
C8	-0.840	0.629	1.032
S9	0.006	-0.382	-1.384
H10	-1.389	1.450	-0.867
O11	-0.423	1.667	1.479
C12	-0.160	-1.214	2.257
C13	1.437	0.635	-1.213
C14	-1.234	0.472	-0.419
O15	0.264	-1.637	-0.744
N16	-1.089	-0.506	1.819

SMILES: CS(=O)(=O)CC(=O)/N=C\F